Bonds broken and formed, calculated (isolated molecules, 298.15 K, bond dissociation enthalpies in kJ/mol, ±2 kJ/mol):

Cc1nc(S)cc([N+](=O)[O-])n1 + N → Nc1nc(S)cc([N+](=O)[O-])n1 + C: ΔH -28.5 kJ/mol
  broken: C-C in Cc1nc(S)cc([N+](=O)[O-])n1 439.4, N-H in N 448.6
  formed: C-N in Nc1nc(S)cc([N+](=O)[O-])n1 478.5, C-H in C 438.0

Fc1nc(Cl)cc(-c2ccccc2)n1 + CCl → Cc1ccccc1 + Fc1nc(Cl)cc(Cl)n1: ΔH 19.0 kJ/mol
  broken: C-C in Fc1nc(Cl)cc(-c2ccccc2)n1 488.8, C-Cl in CCl 349.7
  formed: C-C in Cc1ccccc1 431.1, C-Cl in Fc1nc(Cl)cc(Cl)n1 388.4

N#Cc1cc(C(=O)O)nc(C#N)n1 + Cl → N#Cc1nc(C#N)c(Cl)c(C(=O)O)n1 + [H][H]: ΔH 97.0 kJ/mol
  broken: C-H in N#Cc1cc(C(=O)O)nc(C#N)n1 499.2, Cl-H in Cl 431.1
  formed: C-Cl in N#Cc1nc(C#N)c(Cl)c(C(=O)O)n1 397.9, H-H in [H][H] 435.4